Computed geometry (isolated molecules, Å, at the energy minimum):

C=C(C)O, C3H6O

10
C=C(C)O C3H6O
C 0.4342 0.8050 1.0030
C 0.2451 -0.1083 0.0496
C -0.9732 -0.2341 -0.7969
O 1.1663 -1.0633 -0.2776
H -0.3315 1.5329 1.2134
H 1.3471 0.8394 1.5815
H -1.7058 0.5221 -0.5319
H -1.4145 -1.2220 -0.6709
H -0.7084 -0.1250 -1.8480
H 1.9407 -0.9467 0.2780

Rotational constants (GHz): 10.177, 9.140, 4.963

CS(=O)(=O)[C@H](O)/C=C/CO, C5H10O4S

20
CS(=O)(=O)[C@H](O)/C=C/CO C5H10O4S
C 2.0338 -0.3701 1.1421
S 2.0504 -0.6620 -0.5968
O 1.8486 -2.0593 -0.8436
O 3.1892 0.0195 -1.1551
C 0.6082 0.2360 -1.2279
O 0.8445 1.6079 -1.1196
C -0.6348 -0.1682 -0.5134
C -1.4156 0.6962 0.1303
C -2.6674 0.3147 0.8578
O -2.9861 -1.0587 0.7881
H 2.9584 -0.8011 1.5188
H 2.0112 0.7025 1.3134
H 1.1699 -0.8615 1.5779
H 0.5852 -0.1047 -2.2711
H 1.7117 1.7768 -1.5053
H -0.8654 -1.2254 -0.5321
H -1.1549 1.7477 0.1374
H -3.4958 0.9314 0.4948
H -2.5510 0.5420 1.9180
H -3.2399 -1.2635 -0.1140

Rotational constants (GHz): 2.147, 0.634, 0.569

O=CNS(=O)(=O)c1nnns1, C2H2N4O3S2

13
O=CNS(=O)(=O)c1nnns1 C2H2N4O3S2
O -0.1655 0.7565 3.1607
C -0.4159 0.0744 2.2090
N 0.6015 -0.4074 1.3691
S 0.3378 -1.2015 -0.0225
O -0.8734 -1.9229 0.1149
O 1.5637 -1.7945 -0.4188
C 0.0247 0.0918 -1.1913
N -0.7491 1.1043 -0.9076
N -0.8626 1.9298 -1.9779
N -0.2160 1.5703 -3.0220
S 0.6238 0.1436 -2.7690
H -1.4132 -0.2543 1.9053
H 1.5442 -0.0904 1.5502

Rotational constants (GHz): 1.506, 0.662, 0.521

CCOc1ccc(/C=C\[C@]2(Cl)CCO[C@H]2OC)[nH]1, C13H18ClNO3

36
CCOc1ccc(/C=C\[C@]2(Cl)CCO[C@H]2OC)[nH]1 C13H18ClNO3
C -4.5891 1.9202 0.1976
C -3.4308 1.9553 1.1604
O -2.4281 1.0736 0.6607
C -1.3205 1.0123 1.4216
C -0.9353 1.6625 2.5768
C 0.3565 1.1653 2.8812
C 0.7155 0.2429 1.9143
C 1.9545 -0.4823 1.8522
C 2.4761 -1.3319 0.9445
C 1.9030 -1.7844 -0.3624
Cl 0.4962 -2.8915 -0.0475
C 2.9237 -2.5597 -1.2101
C 2.5743 -2.1350 -2.6196
O 2.3032 -0.7408 -2.4601
C 1.4930 -0.6130 -1.3236
O 0.1364 -0.6863 -1.6513
C -0.2957 0.4642 -2.3681
N -0.3420 0.1657 1.0253
H -4.9865 0.9108 0.1165
H -4.2742 2.2509 -0.7900
H -5.3817 2.5792 0.5477
H -3.0116 2.9610 1.2434
H -3.7293 1.6246 2.1579
H -1.5027 2.3915 3.1257
H 0.9742 1.4489 3.7165
H 2.5724 -0.2951 2.7228
H 3.4350 -1.7705 1.1882
H 2.8694 -3.6292 -1.0285
H 3.9241 -2.2001 -0.9692
H 3.3871 -2.2327 -3.3323
H 1.6891 -2.6546 -2.9935
H 1.7157 0.3595 -0.8777
H -1.3522 0.3225 -2.5713
H -0.1599 1.3627 -1.7599
H 0.2561 0.5657 -3.3010
H -0.4159 -0.4324 0.2127

Rotational constants (GHz): 0.635, 0.250, 0.211

CCOc1ccc(/C=C\[C@]2(Cl)CCO[C@@H]2OC)[nH]1, C13H18ClNO3

36
CCOc1ccc(/C=C\[C@]2(Cl)CCO[C@@H]2OC)[nH]1 C13H18ClNO3
C 2.9916 -4.2662 0.8135
C 2.8837 -3.1921 -0.2375
O 1.6348 -2.5295 -0.0521
C 1.3866 -1.5644 -0.9543
C 2.1091 -1.0520 -2.0095
C 1.2719 -0.0748 -2.6136
C 0.0903 -0.0087 -1.9048
C -1.0402 0.8481 -2.1576
C -2.0460 1.2543 -1.3616
C -2.2396 1.0230 0.0993
Cl -2.7434 -0.7050 0.4323
C -3.2987 1.9250 0.7234
C -2.9891 1.8483 2.2141
O -1.6183 1.4343 2.3176
C -1.0572 1.3230 1.0385
O -0.5027 2.5250 0.5982
C 0.6668 2.8668 1.3230
N 0.1888 -0.9305 -0.8749
H 2.1808 -4.9840 0.7097
H 3.9383 -4.7930 0.7067
H 2.9462 -3.8319 1.8098
H 2.9147 -3.6136 -1.2450
H 3.6913 -2.4619 -0.1458
H 3.1017 -1.3361 -2.3072
H 1.5147 0.5412 -3.4628
H -1.0566 1.2320 -3.1708
H -2.8002 1.8848 -1.8143
H -4.3080 1.6074 0.4754
H -3.1307 2.9318 0.3428
H -3.5971 1.0988 2.7180
H -3.1152 2.8075 2.7129
H -0.2963 0.5447 1.0881
H 0.4521 2.9717 2.3866
H 1.0170 3.8134 0.9237
H 1.4387 2.1059 1.1812
H -0.5794 -1.2436 -0.3028

Rotational constants (GHz): 0.589, 0.229, 0.218